# Reaction energies, computed (isolated molecules, 298.15 K, ±3 kJ/mol)

reaction: ΔH (kJ/mol)
CN(C)C(C=O)c1ccccc1 + chlorine, ClCl -> CN(C)C(C=O)c1cccc(Cl)c1 + hydrogen chloride, Cl: -123
CN(C)C(C=O)c1ccccc1 + hydrogen, [H][H] -> CN(C)C(CO)c1ccccc1: -78